Conformers, computed (isolated molecules, atoms numbered as in the SMILES, hydrogens last, ±0.004 eV)

**CN(C)[C@@H]1CN[C@H](S(N)(=O)=O)[C@H]1OC(F)(F)F**

conformer: shape, ΔE (eV)
- 1: C1-N2-C4-C5 173°; N6-C7-S8-N9 -32°; C7-S8-N9-H29 72°; C7-C12-O13-C14 -142°; C12-O13-C14-F15 -56°; hydrogen bond N9-H···N2 2.03 Å, 0.000
- 2: C1-N2-C4-C5 -57°; N6-C7-S8-N9 175°; C7-S8-N9-H29 -105°; C7-C12-O13-C14 -86°; C12-O13-C14-F15 69°, 0.039
- 3: C1-N2-C4-C5 68°; N6-C7-S8-N9 172°; C7-S8-N9-H29 -104°; C7-C12-O13-C14 -88°; C12-O13-C14-F15 -173°, 0.044
- 4: C1-N2-C4-C5 -178°; N6-C7-S8-N9 61°; C7-S8-N9-H29 -129°; C7-C12-O13-C14 -88°; C12-O13-C14-F15 64°, 0.057
- 5: C1-N2-C4-C5 48°; N6-C7-S8-N9 172°; C7-S8-N9-H29 124°; C7-C12-O13-C14 -87°; C12-O13-C14-F15 -171°, 0.074

**CN(C)C1CNC1**

- 1: C1-N2-C4-C5 -69°, 0.000
- 2: C1-N2-C4-C5 69°, 0.073
- 3: C1-N2-C4-C5 -178°, 0.099
- 4: C1-N2-C4-C5 172°, 0.160

**CN(C)[C@@H]1CN[C@@H]2[C@H]1CC[C@@H]1CCCC[C@@H]12**

- 1: C1-N2-C4-C5 -57°; N6 on C7 axial; C4 on C8 equatorial; C12 on C11 axial; C15 on C16 equatorial; C10 on C11 equatorial; C7 on C16 axial, 0.000
- 2: C1-N2-C4-C5 -165°; N6 on C7 axial; C4 on C8 equatorial; C12 on C11 axial; C15 on C16 equatorial; C10 on C11 equatorial; C7 on C16 axial, 0.039
- 3: C1-N2-C4-C5 -178°, 0.064
- 4: C1-N2-C4-C5 61°; N6 on C7 axial; C4 on C8 equatorial; C12 on C11 axial; C15 on C16 equatorial; C10 on C11 equatorial; C7 on C16 axial, 0.071
- 5: C1-N2-C4-C5 52°, 0.117

**CN(C)[C@@H]1CN[C@@H]2C[C@@H](S(N)(=O)=O)C[C@@H](Cl)[C@H]12**

- 1: C1-N2-C4-C5 -169°; C8-C9-S10-N11 -176°; C9-S10-N11-H32 -116°; N6 on C7 axial; S10 on C9 equatorial; Cl16 on C15 equatorial; C4 on C17 equatorial, 0.000
- 2: C1-N2-C4-C5 -49°; C8-C9-S10-N11 -61°; C9-S10-N11-H32 -119°; N6 on C7 axial; S10 on C9 equatorial; Cl16 on C15 equatorial; C4 on C17 equatorial, 0.009
- 3: C1-N2-C4-C5 -179°; C8-C9-S10-N11 52°; C9-S10-N11-H32 -134°, 0.062
- 4: C1-N2-C4-C5 -170°; C8-C9-S10-N11 -175°; C9-S10-N11-H32 -120°; N6 on C7 axial; S10 on C9 equatorial; Cl16 on C15 equatorial; C4 on C17 equatorial, 0.062
- 5: C1-N2-C4-C5 40°; C8-C9-S10-N11 -176°; C9-S10-N11-H32 -117°, 0.084

**CN(C)[C@@H]1CN[C@@H]2C[C@H](S(N)(=O)=O)C[C@@H](Cl)[C@@H]12**

- 1: C1-N2-C4-C5 -77°; C8-C9-S10-N11 -64°; C9-S10-N11-H32 -120°; N6 on C7 equatorial; S10 on C9 equatorial; Cl16 on C15 axial; C4 on C17 equatorial, 0.000
- 2: C1-N2-C4-C5 -77°; C8-C9-S10-N11 61°; C9-S10-N11-H32 115°; N6 on C7 equatorial; S10 on C9 equatorial; Cl16 on C15 axial; C4 on C17 equatorial, 0.005
- 3: C1-N2-C4-C5 -70°; C8-C9-S10-N11 -63°; C9-S10-N11-H32 -121°; N6 on C7 equatorial; S10 on C9 equatorial; Cl16 on C15 axial; C4 on C17 equatorial, 0.015
- 4: C1-N2-C4-C5 -168°; C8-C9-S10-N11 -63°; C9-S10-N11-H32 113°; N6 on C7 equatorial; S10 on C9 equatorial; Cl16 on C15 axial; C4 on C17 equatorial, 0.020
- 5: C1-N2-C4-C5 75°; C8-C9-S10-N11 62°; C9-S10-N11-H32 -118°; N6 on C7 equatorial; S10 on C9 equatorial; Cl16 on C15 axial; C4 on C17 equatorial, 0.032

**CN(C)[C@@H]1CN[C@H]2CCC[C@@]2(C(=O)Nc2n[nH]c3c2CCCC3)C1**

- 1: C1-N2-C4-C5 178°; C10-C11-C12-O13 -118°; C11-C12-N14-C15 -175°; C12-N14-C15-N16 138°; N2 on C4 equatorial; C8 on C7 equatorial; C10 on C11 axial; C12 on C11 equatorial, 0.000
- 2: C1-N2-C4-C5 179°; C10-C11-C12-O13 9°; C11-C12-N14-C15 -176°; C12-N14-C15-N16 137°; N2 on C4 equatorial; C8 on C7 equatorial; C10 on C11 axial; C12 on C11 equatorial, 0.024
- 3: C1-N2-C4-C5 70°; C10-C11-C12-O13 -123°; C11-C12-N14-C15 171°; C12-N14-C15-N16 -137°; N2 on C4 equatorial; C8 on C7 equatorial; C10 on C11 axial; C12 on C11 equatorial, 0.054
- 4: C1-N2-C4-C5 179°; C10-C11-C12-O13 10°; C11-C12-N14-C15 172°; C12-N14-C15-N16 -132°; hydrogen bond N14-H···N6 2.26 Å, 0.057
- 5: C1-N2-C4-C5 71°; C10-C11-C12-O13 12°; C11-C12-N14-C15 -173°; C12-N14-C15-N16 135°; N2 on C4 equatorial; C8 on C7 equatorial; C10 on C11 axial; C12 on C11 equatorial, 0.059